Binding of pairs of molecules, calculated (gas phase, best geometry found, against the relaxed molecules far apart, machine-learned potential, ±0.4 kJ/mol):

pair                                                   interaction energy (kJ/mol)
methane (C) with carbon disulfide (S=C=S)              -4
C#CCC#CC with ammonia (N)                              -15
S=CCCl with methyl formate (COC=O)                     -19
ammonia (N) with glyoxal (O=CC=O)                      -20
C[Si](C)(C)C=S with formaldehyde (C=O)                 -20
Clc1ccon1 with hydrogen cyanide (C#N)                  -22
pyridinium (c1cc[nH+]cc1) with cyclopentane (C1CCCC1)  -33
CC(=N)P(C)C with 2-pyridone (O=c1cccc[nH]1)            -54